# Electron affinities of radicals (computed, gas phase, 298.15 K, ±2 kJ/mol)

radical	anion	electron affinity (kJ/mol)
COc1ccc(CC(C)OC(=O)[CH]CF)cc1	COc1ccc(CC(C)OC(=O)[CH-]CF)cc1	214.1
C=COC(=O)[CH]C1CCC1	C=COC(=O)[CH-]C1CCC1	196.8
NCN=C[CH]C(N)=O	NCN=C[CH-]C(N)=O	224.0
[NH]C(=O)CC=NCN	[NH-]C(=O)CC=NCN	312.9
N#C[CH]OC(=O)Cc1ccccc1	N#C[CH-]OC(=O)Cc1ccccc1	176.3
N#CCOC(=O)[CH]c1ccccc1	N#CCOC(=O)[CH-]c1ccccc1	236.4
N#C[C]1COC(C(=O)O)C1	N#C[C-]1COC(C(=O)O)C1	209.3
N#CC1CO[C](C(=O)O)C1	N#CC1CO[C-](C(=O)O)C1	165.2
N#CC1COC(C([O])=O)C1	N#CC1COC(C(=O)[O-])C1	395.0
C=CC(Cl)OC=CC([NH])=O	C=CC(Cl)OC=CC([NH-])=O	291.6
CN(C)C1CCCC1C[O]	CN(C)C1CCCC1C[O-]	190.8
[C]#Cc1ncnn1C#N	[C-]#Cc1ncnn1C#N	418.5